Effects of one substituent, computed (gas phase, 298.15 K, ±2 kJ/mol):

Bond dissociation enthalpy

substituent: molecule | product | bond dissociation enthalpy (kJ/mol)
bromo: FC(F)(F)OCCBr | FC(F)(F)O[CH]CBr + [H] | 400.8
H: CCOC(F)(F)F | C[CH]OC(F)(F)F + [H] | 413.5
methyl: CCCOC(F)(F)F | CC[CH]OC(F)(F)F + [H] | 415.3
2-thienyl: FC(F)(F)OCCc1cccs1 | FC(F)(F)O[CH]Cc1cccs1 + [H] | 415.5
hydroxymethyl: OCCCOC(F)(F)F | OCC[CH]OC(F)(F)F + [H] | 416.9
formyl: O=CCCOC(F)(F)F | O=CC[CH]OC(F)(F)F + [H] | 417.0
acetamido: CC(=O)NCCOC(F)(F)F | CC(=O)NC[CH]OC(F)(F)F + [H] | 419.7
hydroxy: OCCOC(F)(F)F | OC[CH]OC(F)(F)F + [H] | 422.1

amino: C#Cc1ccc(N)s1 | C#Cc1[c]cc(N)s1 + [H] | 485.3
tert-butyl: C#Cc1ccc(C(C)(C)C)s1 | C#Cc1[c]cc(C(C)(C)C)s1 + [H] | 486.2
benzyl: C#Cc1ccc(Cc2ccccc2)s1 | C#Cc1[c]cc(Cc2ccccc2)s1 + [H] | 486.2
cyclopropyl: C#Cc1ccc(C2CC2)s1 | C#Cc1[c]cc(C2CC2)s1 + [H] | 486.3
vinyl: C#Cc1ccc(C=C)s1 | C#Cc1[c]cc(C=C)s1 + [H] | 487.6
acetyl: C#Cc1ccc(C(C)=O)s1 | C#Cc1[c]cc(C(C)=O)s1 + [H] | 487.8
methoxycarbonyl: C#Cc1ccc(C(=O)OC)s1 | C#Cc1[c]cc(C(=O)OC)s1 + [H] | 489.2
nitro: C#Cc1ccc([N+](=O)[O-])s1 | C#Cc1[c]cc([N+](=O)[O-])s1 + [H] | 490.2

Proton affinity

substituent: molecule | product | proton affinity (kJ/mol)
cyano: CC(=O)CC(N)CC#N | CC(=O)CC([NH3+])CC#N | 917.5
ethynyl: C#CCC(N)CC(C)=O | C#CCC([NH3+])CC(C)=O | 954.3
ethyl: CCCC(N)CC(C)=O | CCCC([NH3+])CC(C)=O | 960.6
phenyl: CC(=O)CC(N)Cc1ccccc1 | CC(=O)CC([NH3+])Cc1ccccc1 | 967.6
tert-butyl: CC(=O)CC(N)CC(C)(C)C | CC(=O)CC([NH3+])CC(C)(C)C | 968.6
benzyl: CC(=O)CC(N)CCc1ccccc1 | CC(=O)CC([NH3+])CCc1ccccc1 | 986.6
acetamido: CC(=O)CC(N)CNC(C)=O | CC(=O)CC([NH3+])CNC(C)=O | 992.6
aminomethyl: CC(=O)CC(N)CCN | CC(=O)CC([NH3+])CCN | 1009.0